Reaction enthalpies from bond strengths (computed, gas phase, 298.15 K, bond dissociation enthalpies in kcal/mol, ±0.6 kcal/mol)

C#Cc1ccc(C(N)=O)nc1 + ClCl -> NC(=O)Cl + C#Cc1ccc(Cl)nc1: ΔH -19.3 kcal/mol
  broken: C-C in C#Cc1ccc(C(N)=O)nc1 100.4, Cl-Cl in ClCl 57.8
  formed: C-Cl in NC(=O)Cl 84.4, C-Cl in C#Cc1ccc(Cl)nc1 93.1

COC(=O)C=CCF + Br -> COC(=O)C=CBr + CF: ΔH 9.3 kcal/mol
  broken: C-C in COC(=O)C=CCF 104.1, Br-H in Br 87.2
  formed: C-Br in COC(=O)C=CBr 81.0, C-H in CF 101.0

CC(=O)NCC(=O)Nc1ccccc1 + Cl -> O=C(CCl)NCC(=O)Nc1ccccc1 + [H][H]: ΔH 17.9 kcal/mol
  broken: C-H in CC(=O)NCC(=O)Nc1ccccc1 98.5, Cl-H in Cl 103.0
  formed: C-Cl in O=C(CCl)NCC(=O)Nc1ccccc1 79.5, H-H in [H][H] 104.1